Reaction enthalpies from bond strengths (calculated, gas phase, 298.15 K, bond dissociation enthalpies in kcal/mol, ±0.6 kcal/mol):

CC(C)(C=O)Cc1ccccc1 + OO (hydrogen peroxide) → OCc1ccccc1 (benzyl alcohol) + CC(C)(O)C=O: ΔH -53.0 kcal/mol
  broken: C-C in CC(C)(C=O)Cc1ccccc1 63.8, O-O in OO (hydrogen peroxide) 50.1
  formed: C-O in OCc1ccccc1 (benzyl alcohol) 81.3, C-O in CC(C)(O)C=O 85.6

C=COC(C=Cc1ccc(C)cc1)C1CC1 + CCl (chloromethane) → C (methane) + C=COC(C=Cc1ccc(C)cc1)C1CC1Cl: ΔH -3.7 kcal/mol
  broken: H-C in C=COC(C=Cc1ccc(C)cc1)C1CC1 109.3, C-Cl in CCl (chloromethane) 83.6
  formed: H-C in C (methane) 104.7, C-Cl in C=COC(C=Cc1ccc(C)cc1)C1CC1Cl 91.9